Calculated geometry of O=C[C@H]1CNc2c(/C=N/O)cc(C(=O)N[C@H]3CCNC3)nc21, C14H17N5O3 (isolated molecules, Å, at the energy minimum):

Rotational constants (GHz): 0.424, 0.148, 0.115

39
O=C[C@H]1CNc2c(/C=N/O)cc(C(=O)N[C@H]3CCNC3)nc21 C14H17N5O3
O -2.688 -1.207 -3.699
C -2.435 -0.667 -2.652
C -2.568 -1.332 -1.301
C -2.919 -2.829 -1.366
N -2.046 -3.446 -0.359
C -1.017 -2.611 -0.050
C 0.154 -2.847 0.675
C 0.519 -4.151 1.197
N -0.225 -5.171 0.974
O 0.328 -6.310 1.560
C 0.986 -1.738 0.869
C 0.651 -0.498 0.355
C 1.575 0.656 0.583
O 2.622 0.530 1.204
N 1.158 1.826 0.055
C 1.982 3.021 0.117
C 1.349 4.138 -0.727
C 0.698 5.091 0.311
N 0.758 4.424 1.614
C 1.970 3.613 1.533
N -0.477 -0.277 -0.360
C -1.258 -1.317 -0.543
H -2.070 0.372 -2.618
H -3.310 -0.760 -0.735
H -2.708 -3.207 -2.367
H -3.964 -3.019 -1.135
H -1.890 -4.439 -0.323
H 1.434 -4.255 1.773
H -0.306 -6.997 1.339
H 1.913 -1.823 1.421
H 0.316 1.796 -0.495
H 2.991 2.761 -0.202
H 2.105 4.652 -1.317
H 0.617 3.734 -1.426
H 1.275 6.014 0.375
H -0.327 5.359 0.064
H -0.034 3.797 1.698
H 2.003 2.848 2.303
H 2.836 4.269 1.656